**Acidities, calculated (gas phase, 298.15 K, ±2 kJ/mol)**

N#Cc1cccc(O)n1

| ion formed | atom | deprotonation enthalpy (kJ/mol) |
| --- | --- | --- |
| N#Cc1cccc([O-])n1 | O | 1400.0 |

N#Cc1cccc(S)n1

| ion formed | atom | deprotonation enthalpy (kJ/mol) |
| --- | --- | --- |
| N#Cc1cccc([S-])n1 | S | 1374.6 |

NCc1cccc(F)n1

| ion formed | atom | deprotonation enthalpy (kJ/mol) |
| --- | --- | --- |
| [NH-]Cc1cccc(F)n1 | N | 1615.2 |

NCc1cccc(O)n1

| ion formed | atom | deprotonation enthalpy (kJ/mol) |
| --- | --- | --- |
| NCc1cccc([O-])n1 | O | 1442.8 |
| [NH-]Cc1cccc(O)n1 | N | 1627.9 |

NCc1cccc(S)n1

| ion formed | atom | deprotonation enthalpy (kJ/mol) |
| --- | --- | --- |
| NCc1cccc([S-])n1 | S | 1407.9 |
| [NH-]Cc1cccc(S)n1 | N | 1616.6 |

Nc1cccc(Br)n1

| ion formed | atom | deprotonation enthalpy (kJ/mol) |
| --- | --- | --- |
| [NH-]c1cccc(Br)n1 | N | 1475.9 |

Nc1cccc(CO)n1

| ion formed | atom | deprotonation enthalpy (kJ/mol) |
| --- | --- | --- |
| [NH-]c1cccc(CO)n1 | N | 1487.0 |
| Nc1cccc(C[O-])n1 | O | 1556.8 |

Nc1cccc(Cl)n1

| ion formed | atom | deprotonation enthalpy (kJ/mol) |
| --- | --- | --- |
| [NH-]c1cccc(Cl)n1 | N | 1481.4 |

Nc1cccc(F)n1

| ion formed | atom | deprotonation enthalpy (kJ/mol) |
| --- | --- | --- |
| [NH-]c1cccc(F)n1 | N | 1489.3 |

Nc1cccc(N)n1

| ion formed | atom | deprotonation enthalpy (kJ/mol) |
| --- | --- | --- |
| [NH-]c1cccc(N)n1 | N | 1521.9 |

Nc1cccc(O)n1

| ion formed | atom | deprotonation enthalpy (kJ/mol) |
| --- | --- | --- |
| Nc1cccc([O-])n1 | O | 1461.4 |
| [NH-]c1cccc(O)n1 | N | 1503.7 |

Nc1cccc(S)n1

| ion formed | atom | deprotonation enthalpy (kJ/mol) |
| --- | --- | --- |
| Nc1cccc([S-])n1 | S | 1428.8 |
| [NH-]c1cccc(S)n1 | N | 1493.3 |